Conformers, computed (isolated molecules, atoms numbered as in the SMILES, hydrogens last, from a machine-learned potential, ±0.1 kcal/mol)

COCCC(=O)OC(=O)CN:

| conformer | shape | ΔE (kcal/mol) |
| --- | --- | --- |
| 1 | C1-O2-C3-C4 -180°; O2-C3-C4-C5 -56°; C3-C4-C5-O6 122°; C4-C5-O7-C8 170°; C5-O7-C8-O9 130°; hydrogen bond N11-H···O2 2.28 Å | 0.00 |
| 2 | C1-O2-C3-C4 177°; O2-C3-C4-C5 -53°; C3-C4-C5-O6 131°; C4-C5-O7-C8 161°; C5-O7-C8-O9 152° | 0.01 |
| 3 | C1-O2-C3-C4 -179°; O2-C3-C4-C5 -173°; C3-C4-C5-O6 51°; C4-C5-O7-C8 62°; C5-O7-C8-O9 6° | 0.96 |
| 4 | C1-O2-C3-C4 -179°; O2-C3-C4-C5 -179°; C3-C4-C5-O6 -2°; C4-C5-O7-C8 163°; C5-O7-C8-O9 139° | 1.08 |
| 5 | C1-O2-C3-C4 -67°; O2-C3-C4-C5 -50°; C3-C4-C5-O6 104°; C4-C5-O7-C8 168°; C5-O7-C8-O9 124°; hydrogen bond N11-H···O2 2.16 Å | 1.41 |

C#CCc1ncccc1CC(C)=O:

| conformer | shape | ΔE (kcal/mol) |
| --- | --- | --- |
| 1 | C2-C3-C4-N5 113°; C8-C9-C10-C11 104°; C9-C10-C11-C12 -172° | 0.00 |
| 2 | C2-C3-C4-N5 118°; C8-C9-C10-C11 -76°; C9-C10-C11-C12 -162° | 0.20 |
| 3 | C2-C3-C4-N5 -110°; C8-C9-C10-C11 50°; C9-C10-C11-C12 79° | 0.29 |
| 4 | C2-C3-C4-N5 106°; C8-C9-C10-C11 97°; C9-C10-C11-C12 -79° | 0.43 |
| 5 | C2-C3-C4-N5 111°; C8-C9-C10-C11 69°; C9-C10-C11-C12 79° | 0.78 |

C=CCC(=O)CP(C)C:

| conformer | shape | ΔE (kcal/mol) |
| --- | --- | --- |
| 1 | C1-C2-C3-C4 128°; C2-C3-C4-O5 22°; C3-C4-C6-P7 99°; C4-C6-P7-C8 -44° | 0.00 |
| 2 | C1-C2-C3-C4 115°; C2-C3-C4-O5 100°; C3-C4-C6-P7 -84°; C4-C6-P7-C8 -176° | 0.19 |
| 3 | C1-C2-C3-C4 128°; C2-C3-C4-O5 11°; C3-C4-C6-P7 85°; C4-C6-P7-C8 74° | 0.27 |
| 4 | C1-C2-C3-C4 -127°; C2-C3-C4-O5 1°; C3-C4-C6-P7 87°; C4-C6-P7-C8 75° | 0.46 |
| 5 | C1-C2-C3-C4 121°; C2-C3-C4-O5 46°; C3-C4-C6-P7 70°; C4-C6-P7-C8 168° | 0.64 |

CC(C)(C)[C@@H]1CCCOC1:

| conformer | shape | ΔE (kcal/mol) |
| --- | --- | --- |
| 1 | C1-C2-C5-C6 -58°; C2 on C5 equatorial | 0.00 |
| 2 | C1-C2-C5-C6 75°; C2 on C5 axial | 2.99 |
| 3 | C1-C2-C5-C6 173° | 4.59 |
| 4 | C1-C2-C5-C6 71° | 5.78 |

CN1C[C@@H](Oc2cncc3ccccc23)CC[C@H]1C#N:

| conformer | shape | ΔE (kcal/mol) |
| --- | --- | --- |
| 1 | C3-C4-O5-C6 -64°; C4-O5-C6-C7 -60°; C1 on N2 equatorial; O5 on C4 axial; C19 on C18 equatorial | 0.00 |
| 2 | C3-C4-O5-C6 57°; C4-O5-C6-C7 82°; C1 on N2 equatorial; O5 on C4 equatorial; C19 on C18 axial | 1.73 |
| 3 | C3-C4-O5-C6 -164°; C4-O5-C6-C7 2° | 2.63 |
| 4 | C3-C4-O5-C6 -168°; C4-O5-C6-C7 10° | 4.62 |
| 5 | C3-C4-O5-C6 -161°; C4-O5-C6-C7 0° | 5.89 |

COc1cccc2c1CCC2:

| conformer | shape | ΔE (kcal/mol) |
| --- | --- | --- |
| 1 | C1-O2-C3-C4 0° | 0.00 |
| 2 | C1-O2-C3-C4 -103° | 2.99 |